Calculated electron affinities of radicals (gas phase, 298.15 K, ±2 kJ/mol):

radical: anion | electron affinity (kJ/mol)
CN(C)[CH]C(=O)N(C)C[N+](=O)[O-]: CN(C)[CH-]C(=O)N(C)C[N+](=O)[O-] | 148
[CH2]S(=O)NC(=O)NSC: [CH2-]S(=O)NC(=O)NSC | 255
CS[N]C(=O)NS(C)=O: CS[N-]C(=O)NS(C)=O | 257
[NH]C(=O)c1ccc2nc(C(N)=O)[nH]c2c1: [NH-]C(=O)c1ccc2nc(C(N)=O)[nH]c2c1 | 311
CSNC(=O)[N]S(C)=O: CSNC(=O)[N-]S(C)=O | 313
[NH]C(=O)c1nc2ccc(C(N)=O)cc2[nH]1: [NH-]C(=O)c1nc2ccc(C(N)=O)cc2[nH]1 | 343
NC(=O)C1=Nc2ccc(C(N)=O)cc2[N]1: NC(=O)c1ccc2nc(C(N)=O)[n-]c2c1 | 375
[O]P(=O)(O)OCCF: O=P([O-])(O)OCCF | 436